Computed conformers (isolated molecules, atoms numbered as in the SMILES, hydrogens last, from a machine-learned potential, ±0.004 eV)

C=Cc1ccc(C#N)n1C(N)=O:

{"conformer": "1", "shape": "C1-C2-C3-C4 28°; C6-N9-C10-N11 27°; N9-C10-N11-H18 -171°", "relative_energy_ev": 0.000}
{"conformer": "2", "shape": "C1-C2-C3-C4 38°; C6-N9-C10-N11 -151°; N9-C10-N11-H18 20°", "relative_energy_ev": 0.102}
{"conformer": "3", "shape": "C1-C2-C3-C4 149°; C6-N9-C10-N11 131°; N9-C10-N11-H18 170°", "relative_energy_ev": 0.164}

CC(=O)c1cc(C(=O)Oc2nc[nH]n2)n[nH]1:

{"conformer": "1", "shape": "C1-C2-C4-C5 0°; C5-C6-C7-O8 0°; C6-C7-O9-C10 -177°; C7-O9-C10-N11 86°", "relative_energy_ev": 0.000}
{"conformer": "2", "shape": "C1-C2-C4-C5 0°; C5-C6-C7-O8 179°; C6-C7-O9-C10 -178°; C7-O9-C10-N11 84°", "relative_energy_ev": 0.021}

CC(=O)NN1C[C@@H](C)CC1=O:

{"conformer": "1", "shape": "C1-C2-N4-N5 -166°; C2-N4-N5-C6 -83°", "relative_energy_ev": 0.000}
{"conformer": "2", "shape": "C1-C2-N4-N5 165°; C2-N4-N5-C6 83°", "relative_energy_ev": 0.015}
{"conformer": "3", "shape": "C1-C2-N4-N5 169°; C2-N4-N5-C6 82°", "relative_energy_ev": 0.023}
{"conformer": "4", "shape": "C1-C2-N4-N5 166°; C2-N4-N5-C6 77°", "relative_energy_ev": 0.026}
{"conformer": "5", "shape": "C1-C2-N4-N5 -167°; C2-N4-N5-C6 -78°", "relative_energy_ev": 0.032}

Cc1ccc(/C=C/C(=O)CC(C)(C)C)cc1:

{"conformer": "1", "shape": "C4-C5-C6-C7 -179°; C6-C7-C8-O9 1°; C7-C8-C10-C11 93°; C8-C10-C11-C12 -178°", "relative_energy_ev": 0.000}
{"conformer": "2", "shape": "C4-C5-C6-C7 0°; C6-C7-C8-O9 -1°; C7-C8-C10-C11 -90°; C8-C10-C11-C12 60°", "relative_energy_ev": 0.001}
{"conformer": "3", "shape": "C4-C5-C6-C7 175°; C6-C7-C8-O9 -2°; C7-C8-C10-C11 180°; C8-C10-C11-C12 179°", "relative_energy_ev": 0.003}
{"conformer": "4", "shape": "C4-C5-C6-C7 9°; C6-C7-C8-O9 3°; C7-C8-C10-C11 92°; C8-C10-C11-C12 63°", "relative_energy_ev": 0.004}
{"conformer": "5", "shape": "C4-C5-C6-C7 -5°; C6-C7-C8-O9 178°; C7-C8-C10-C11 -102°; C8-C10-C11-C12 -65°", "relative_energy_ev": 0.006}

Cc1ccc(/C=C\C(=O)CC(C)(C)C)cc1:

{"conformer": "1", "shape": "C4-C5-C6-C7 145°; C6-C7-C8-O9 125°; C7-C8-C10-C11 172°; C8-C10-C11-C12 65°", "relative_energy_ev": 0.000}
{"conformer": "2", "shape": "C4-C5-C6-C7 37°; C6-C7-C8-O9 -125°; C7-C8-C10-C11 -172°; C8-C10-C11-C12 -65°", "relative_energy_ev": 0.001}
{"conformer": "3", "shape": "C4-C5-C6-C7 145°; C6-C7-C8-O9 135°; C7-C8-C10-C11 -96°; C8-C10-C11-C12 58°", "relative_energy_ev": 0.003}
{"conformer": "4", "shape": "C4-C5-C6-C7 179°; C6-C7-C8-O9 5°; C7-C8-C10-C11 -177°; C8-C10-C11-C12 61°", "relative_energy_ev": 0.039}
{"conformer": "5", "shape": "C4-C5-C6-C7 119°; C6-C7-C8-O9 168°; C7-C8-C10-C11 -160°; C8-C10-C11-C12 174°", "relative_energy_ev": 0.067}

O=C(c1ccns1)n1nc2cccc(OC(F)(F)F)c2n1:

{"conformer": "1", "shape": "O1-C2-C3-C4 0°; O1-C2-N8-N9 2°; C13-C14-O15-C16 91°; C14-O15-C16-F17 177°", "relative_energy_ev": 0.000}
{"conformer": "2", "shape": "O1-C2-C3-C4 -1°; O1-C2-N8-N9 -1°; C13-C14-O15-C16 1°; C14-O15-C16-F17 179°", "relative_energy_ev": 0.004}
{"conformer": "3", "shape": "O1-C2-C3-C4 1°; O1-C2-N8-N9 179°; C13-C14-O15-C16 -1°; C14-O15-C16-F17 -180°", "relative_energy_ev": 0.019}
{"conformer": "4", "shape": "O1-C2-C3-C4 -1°; O1-C2-N8-N9 179°; C13-C14-O15-C16 88°; C14-O15-C16-F17 175°", "relative_energy_ev": 0.024}